## Geometry (calculated, gas phase, Å, at the energy minimum)

### CN(C)CNC(=O)c1cccc(CO)c1, C11H16N2O2

Rotational constants (GHz): 0.960, 0.321, 0.263

31
CN(C)CNC(=O)c1cccc(CO)c1
C -0.2907 -3.8683 -1.3131
H -2.4118 2.6441 2.9234
H 1.5580 1.0302 -2.5456
O -1.3065 -3.8473 -0.3217
N 0.5839 0.6073 1.2448
H -2.0505 -3.3548 -0.6753
C 1.1732 0.0458 -2.3239
H 0.7692 1.0562 3.2581
C 0.4472 -2.1472 -3.0029
H -0.6298 -4.3858 -2.2141
H 0.2585 -1.8473 0.3489
H 1.1275 -0.6261 -4.3571
C -0.5200 3.3746 1.2375
H -2.0280 1.2514 1.9071
H -1.2638 4.1460 1.4307
O 1.8955 1.7371 -0.2171
H -0.0732 -0.1438 1.3465
C 0.9129 -0.2803 -0.9921
H 1.6152 2.1405 2.1319
C 1.1819 0.7798 0.0352
H -0.8319 2.8117 0.3468
C 0.6943 1.5940 2.3140
H -1.5462 1.2722 3.6207
C -1.6563 1.8854 2.7265
C 0.4373 -1.5502 -0.6764
H 0.2572 -2.8700 -3.7863
C 0.2028 -2.4922 -1.6777
N -0.3963 2.5322 2.4158
C 0.9374 -0.8839 -3.3250
H 0.5175 -4.4567 -0.8800
H 0.4357 3.8453 1.0205

### CN(C)CNC(=O)c1cccc(N)c1, C10H15N3O

Rotational constants (GHz): 1.709, 0.321, 0.289

29
CN(C)CNC(=O)c1cccc(N)c1
H 3.5346 1.8017 -0.2025
H -2.0715 -2.2714 0.2180
H 1.7533 0.2177 -0.8274
C -1.2622 -2.3605 -0.5020
C -0.7984 -2.4204 -2.8579
C 0.4198 1.4665 2.0400
C 0.5421 0.6752 0.9037
H -0.4742 1.3693 2.6416
C 1.4247 2.3661 2.3914
O -1.7184 -0.0533 1.0213
H 0.3921 3.2345 3.9046
N 1.3321 3.1044 3.5700
C 2.5538 2.4711 1.5738
C -0.5897 -0.2608 0.6062
H 0.6973 -1.5186 -0.3423
N -1.8086 -2.2503 -1.8318
H -3.2857 -0.8970 -1.2400
H -0.0590 -1.6056 -2.8693
C 1.6667 0.7888 0.0864
H -1.8910 -0.1269 -2.0085
C 2.6650 1.6940 0.4302
H -1.2784 -2.4474 -3.8346
C -2.5432 -1.0107 -2.0261
H -0.2758 -3.3649 -2.7080
H 1.8461 3.9690 3.5639
H 3.3403 3.1663 1.8369
N -0.2713 -1.3525 -0.1415
H -0.7936 -3.3389 -0.4054
H -3.0469 -1.0453 -2.9909

### CN(C)CNC(=O)c1cccc(S(C)(=O)=O)c1, C11H16N2O3S

Rotational constants (GHz): 0.798, 0.204, 0.179

33
CN(C)CNC(=O)c1cccc(S(C)(=O)=O)c1
C 1.5540 1.7596 0.6762
H 1.0484 -3.1096 1.4936
C 0.2024 0.8002 -1.0696
H -0.3529 -3.5851 0.5092
H 2.1161 1.6166 1.5879
C -0.3080 -2.1468 3.5173
H 0.7468 -2.3448 3.6906
C 0.7506 3.1632 -1.1093
C 0.9096 0.6544 0.1206
C 0.1371 2.0508 -1.6733
C 1.0336 -0.6561 0.8420
C -2.1968 -2.7387 2.1682
H -2.4136 -1.6922 1.9069
O -1.6708 1.1290 -3.2853
S -0.7418 2.2176 -3.1955
H -0.4237 -1.0734 3.3129
H 0.9172 0.9622 -4.3044
H -0.8699 -2.3838 4.4194
H 1.9502 3.8610 0.5253
C 1.4662 3.0077 0.0730
N -0.7906 -2.9796 2.4284
H 0.6514 4.1279 -1.5862
N 0.0461 -1.5568 0.6038
O -1.1876 3.5747 -3.3042
H 0.0060 2.0610 -5.3807
O 1.9725 -0.8733 1.5895
H -0.2926 -0.0328 -1.5497
H -2.7738 -2.9828 3.0582
C 0.0184 -2.8716 1.2432
H -0.7481 -1.2622 0.0653
C 0.5063 1.9610 -4.4198
H -2.5364 -3.3791 1.3544
H 1.2739 2.7214 -4.3081

### CN(C)CNC(=O)c1cccc([N+](=O)[O-])c1, C10H13N3O3

Rotational constants (GHz): 0.904, 0.282, 0.227

29
CN(C)CNC(=O)c1cccc([N+](=O)[O-])c1
H 0.6107 2.8688 0.1372
C 0.9117 -0.8598 -0.1223
H 0.4767 0.5226 1.3098
H 1.8388 3.3184 1.3444
H 1.8796 4.0300 -0.2705
C -1.9353 -3.3128 -0.3972
H 3.1966 0.1531 0.2924
N 1.1746 0.2203 0.6561
C -0.4801 -1.4169 -0.0303
H -4.0191 -2.9979 0.1026
C 2.3783 1.7876 -1.5758
O -5.0535 -1.0144 0.9358
H -1.4831 0.3641 0.7129
C -1.5652 -0.6711 0.4186
O 1.7400 -1.3710 -0.8568
H 2.7129 1.1543 1.6799
N 2.5668 2.0683 -0.1619
H 1.3546 1.4644 -1.8094
N -3.9578 -0.4756 0.9223
C 2.4779 0.8847 0.6515
H 3.0615 1.0014 -1.8880
C 1.6718 3.1182 0.2861
H 0.1817 -3.2831 -0.8121
H 2.5889 2.6903 -2.1466
C -3.0260 -2.5801 0.0570
C -0.6738 -2.7340 -0.4471
C -2.8144 -1.2699 0.4524
H -2.0741 -4.3353 -0.7149
O -3.7405 0.6754 1.2738

### CN(C)c1cccc(C(=O)NCC#N)c1, C11H13N3O

Rotational constants (GHz): 1.294, 0.278, 0.250

28
CN(C)c1cccc(C(=O)NCC#N)c1
H -2.3458 3.5650 3.1683
H 3.6376 -1.8681 -1.5237
C 1.4847 -2.9591 -2.2786
H 3.0281 -0.3362 -0.9203
C -1.1099 4.6091 1.8446
C -0.8432 -1.7108 -1.3013
H 1.4376 0.2016 0.3404
H -0.6186 3.1992 3.3108
H -0.9457 -2.5103 -2.0175
H 0.7987 -2.8742 -3.1195
C -1.9885 -1.1855 -0.7215
H 2.4646 -3.2036 -2.6779
C 0.4957 -0.2011 0.0046
C -1.9163 -0.1604 0.2126
N -1.5599 2.2287 1.7707
O 0.5655 1.5730 2.1884
H -2.2773 2.2304 1.0678
C 2.8477 -1.4092 -0.9366
H -2.8167 0.2062 0.6843
C 0.4299 -1.2171 -0.9608
C -1.4276 3.3924 2.6107
C -0.4719 1.4153 1.5722
H -2.9503 -1.5959 -0.9959
N 1.5750 -1.7041 -1.5634
C -0.6596 0.3262 0.5685
N -0.8928 5.5595 1.2236
H 2.9087 -1.7851 0.0908
H 1.1503 -3.7860 -1.6411

### CN(C)c1cccc(C(=O)NCC2CC2)c1, C13H18N2O

Rotational constants (GHz): 1.157, 0.237, 0.209

34
CN(C)c1cccc(C(=O)NCC2CC2)c1
C 1.0894 -0.9854 -2.7503
C 3.3406 -3.6062 -0.3613
C 1.0907 -0.6749 -0.0014
H -4.0762 1.8873 -0.1270
C -0.2853 1.3561 -0.0986
H -3.7812 0.9190 2.1484
H -4.9890 3.1074 1.8429
C -3.9179 3.0946 1.7139
H -1.6456 1.4618 -1.6009
N 2.3781 -2.7180 0.2554
C -3.3579 2.3717 0.5223
C 2.6561 -2.3428 1.6273
O 0.0517 1.7219 1.0175
C 0.4123 0.2332 -0.8051
N -1.3080 1.9348 -0.7825
H 1.0838 -0.4877 1.0606
H -2.2002 1.8167 2.3161
C 0.4067 0.0875 -2.1916
H -1.5318 3.4734 0.5535
H 3.1333 -3.1813 2.1265
H 1.1199 -1.1025 -3.8247
C 1.7561 -1.7792 -0.5541
H 3.3121 -1.4679 1.7016
H -2.4526 3.6540 -0.9417
C -2.1513 2.9451 -0.1692
H -0.0702 0.8160 -2.8316
H 2.8620 -4.2321 -1.1122
H -3.4106 3.9940 2.0315
H 2.2754 -2.7228 -2.4310
H 1.7330 -2.1233 2.1592
H 3.7469 -4.2628 0.4027
C -3.1937 1.7880 1.8954
C 1.7537 -1.9079 -1.9547
H 4.1693 -3.0679 -0.8370